**Conformers, computed (isolated molecules, atoms numbered as in the SMILES, hydrogens last, ±0.1 kcal/mol)**

COC[C@@H](C)[C@@H]1C[C@H](SC#N)[C@@H]1Cl

| conformer | shape | relative energy (kcal/mol) |
| --- | --- | --- |
| 1 | C1-O2-C3-C4 179°; O2-C3-C4-C5 -65°; C3-C4-C6-C7 171°; C7-C8-S9-C10 84° | 0.00 |
| 2 | C1-O2-C3-C4 179°; O2-C3-C4-C5 -64°; C3-C4-C6-C7 172°; C7-C8-S9-C10 -33° | 0.10 |
| 3 | C1-O2-C3-C4 179°; O2-C3-C4-C5 -64°; C3-C4-C6-C7 172°; C7-C8-S9-C10 178° | 0.14 |
| 4 | C1-O2-C3-C4 -179°; O2-C3-C4-C5 -175°; C3-C4-C6-C7 -174°; C7-C8-S9-C10 84° | 0.73 |

COC[C@@H](C)[C@@H]1C[C@H](SC#N)[C@H]1Cl

| conformer | shape | relative energy (kcal/mol) |
| --- | --- | --- |
| 1 | C1-O2-C3-C4 172°; O2-C3-C4-C5 167°; C3-C4-C6-C7 165°; C7-C8-S9-C10 -51° | 0.00 |
| 2 | C1-O2-C3-C4 179°; O2-C3-C4-C5 -57°; C3-C4-C6-C7 50°; C7-C8-S9-C10 -49° | 0.00 |
| 3 | C1-O2-C3-C4 -178°; O2-C3-C4-C5 -180°; C3-C4-C6-C7 -62°; C7-C8-S9-C10 -51° | 0.68 |
| 4 | C1-O2-C3-C4 171°; O2-C3-C4-C5 166°; C3-C4-C6-C7 165°; C7-C8-S9-C10 71° | 1.72 |
| 5 | C1-O2-C3-C4 -76°; O2-C3-C4-C5 171°; C3-C4-C6-C7 165°; C7-C8-S9-C10 -54° | 1.85 |

O=CCNC(=O)CC1CC1

| conformer | shape | relative energy (kcal/mol) |
| --- | --- | --- |
| 1 | O1-C2-C3-N4 0°; C2-C3-N4-C5 174°; C3-N4-C5-O6 3°; N4-C5-C7-C8 113°; C5-C7-C8-C9 -85° | 0.00 |
| 2 | O1-C2-C3-N4 1°; C2-C3-N4-C5 178°; C3-N4-C5-O6 0°; N4-C5-C7-C8 130°; C5-C7-C8-C9 -157° | 0.00 |
| 3 | O1-C2-C3-N4 0°; C2-C3-N4-C5 168°; C3-N4-C5-O6 5°; N4-C5-C7-C8 108°; C5-C7-C8-C9 -85° | 0.04 |
| 4 | O1-C2-C3-N4 0°; C2-C3-N4-C5 179°; C3-N4-C5-O6 2°; N4-C5-C7-C8 92°; C5-C7-C8-C9 77° | 0.37 |
| 5 | O1-C2-C3-N4 -1°; C2-C3-N4-C5 172°; C3-N4-C5-O6 3°; N4-C5-C7-C8 104°; C5-C7-C8-C9 43° | 0.58 |